# Heats of reaction (computed, gas phase, 298.15 K, machine-learned potential, ±0.8 kcal/mol)

reaction	reaction enthalpy (kcal/mol)	Gibbs energy of reaction (kcal/mol)
C=CC=C(C(=C)C)C(=O)[Si](C)(C)C + O ⇌ C=CC(O)C(C(=C)C)C(=O)[Si](C)(C)C	-4.9	7.0